Reaction enthalpies from bond strengths (calculated, isolated molecules, 298.15 K, bond dissociation enthalpies in kcal/mol, ±0.4 kcal/mol)

CNC (dimethylamine) + N (ammonia) -> 2 CN (methylamine); broken C-N in CNC (dimethylamine) 81.2, N-H in N (ammonia) 107.2; formed C-N in CN (methylamine) 84.2, N-H in CN (methylamine) 99.5; ΔH 188.4 - 183.7 = 4.7 kcal/mol